Bond lengths and angles (computed, gas phase, atoms numbered as in the SMILES, hydrogens last)

C[Si](C)(C)/C=C/C(=O)CCC(=O)O:

bond: length (Å)
C1-Si2: 1.864
Si2-C3: 1.867
Si2-C4: 1.867
Si2-C5: 1.871
C5=C6: 1.342
C6-C7: 1.484
C7=O8: 1.217
C7-C9: 1.512
C9-C10: 1.514
C10-C11: 1.500
C11=O12: 1.204
C11-O13: 1.348
C1-H14: 1.091
C1-H15: 1.091
C1-H16: 1.091
C3-H17: 1.091
C3-H18: 1.091
C3-H19: 1.090
C4-H20: 1.090
C4-H21: 1.091
C4-H22: 1.091
C5-H23: 1.088
C6-H24: 1.085
C9-H25: 1.091
C9-H26: 1.091
C10-H27: 1.090
C10-H28: 1.090
O13-H29: 0.965

angle: value (degrees)
C1-Si2-C3: 110.6
C1-Si2-C4: 110.6
C1-Si2-C5: 109.1
C3-Si2-C4: 109.8
C3-Si2-C5: 108.3
C4-Si2-C5: 108.4
Si2-C5-C6: 124.2
C5-C6-C7: 125.3
C6-C7-O8: 119.7
C6-C7-C9: 118.9
O8-C7-C9: 121.4
C7-C9-C10: 112.0
C9-C10-C11: 111.8
C10-C11-O12: 126.0

C#C[C@H](COc1ccccc1)C(=O)O:

bond: length (Å)
C1#C2: 1.204
C2-C3: 1.462
C3-C4: 1.523
C4-O5: 1.412
O5-C6: 1.365
C6:C7: 1.395
C7:C8: 1.385
C8:C9: 1.394
C9:C10: 1.386
C10:C11: 1.395
C3-C12: 1.521
C12=O13: 1.199
C12-O14: 1.344
C11:C6: 1.391
C1-H15: 1.062
C3-H16: 1.089
C4-H17: 1.092
C4-H18: 1.091
C7-H19: 1.080
C8-H20: 1.081
C9-H21: 1.080
C10-H22: 1.081
C11-H23: 1.079
O14-H24: 0.965

angle: value (degrees)
C1-C2-C3: 178.8
C2-C3-C4: 110.1
C2-C3-C12: 110.4
C4-C3-C12: 111.2
C3-C4-O5: 106.0
C4-O5-C6: 117.2
O5-C6-C7: 115.6
O5-C6-C11: 124.1
C7-C6-C11: 120.3
C6-C7-C8: 119.8
C7-C8-C9: 120.5
C8-C9-C10: 119.3
C9-C10-C11: 120.9
C10-C11-C6: 119.2

N#C[C@H]1CC[C@@H]1CC(=O)O:

bond: length (Å)
N1#C2: 1.157
C2-C3: 1.454
C3-C4: 1.550
C4-C5: 1.545
C5-C6: 1.545
C6-C7: 1.513
C7-C8: 1.504
C8=O9: 1.204
C8-O10: 1.347
C6-C3: 1.553
C3-H11: 1.087
C4-H12: 1.086
C4-H13: 1.088
C5-H14: 1.087
C5-H15: 1.086
C6-H16: 1.091
C7-H17: 1.091
C7-H18: 1.093
O10-H19: 0.966

angle: value (degrees)
N1-C2-C3: 178.1
C2-C3-C4: 118.8
C2-C3-C6: 117.3
C4-C3-C6: 87.7
C3-C4-C5: 88.2
C4-C5-C6: 88.2
C5-C6-C7: 121.9
C5-C6-C3: 88.0
C7-C6-C3: 120.3
C6-C7-C8: 115.6
C7-C8-O9: 126.8
C7-C8-O10: 110.9
O9-C8-O10: 122.3

COC(=O)c1cnccc1C:

bond: length (Å)
C1-O2: 1.431
O2-C3: 1.343
C3=O4: 1.207
C3-C5: 1.486
C5:C6: 1.398
C6:N7: 1.332
N7:C8: 1.335
C8:C9: 1.387
C9:C10: 1.392
C10-C11: 1.500
C10:C5: 1.404
C1-H12: 1.084
C1-H13: 1.087
C1-H14: 1.087
C6-H15: 1.080
C8-H16: 1.083
C9-H17: 1.081
C11-H18: 1.087
C11-H19: 1.088
C11-H20: 1.088

angle: value (degrees)
C1-O2-C3: 114.2
O2-C3-O4: 122.6
O2-C3-C5: 112.2
O4-C3-C5: 125.1
C3-C5-C6: 119.7
C3-C5-C10: 121.4
C6-C5-C10: 118.9
C5-C6-N7: 124.5
C6-N7-C8: 116.3
N7-C8-C9: 123.7
C8-C9-C10: 120.4
C9-C10-C11: 119.5
C9-C10-C5: 116.1
C11-C10-C5: 124.4